## Conformers (calculated, isolated molecules, atoms numbered as in the SMILES, hydrogens last, from a machine-learned potential, ±0.1 kcal/mol)

### CO[C@@]1(CNC2CCCC2)C[C@@H]2CO[C@@H]2C[C@@H]1CC[C@@H]1CCN1

{"conformer": "1", "shape": "C1-O2-C3-C4 -69°; O2-C3-C4-N5 -75°; C3-C4-N5-C6 78°; C4-N5-C6-C7 -179°; C16-C17-C18-C19 75°", "delta_e_kcal_per_mol": 0.00}
{"conformer": "2", "shape": "C1-O2-C3-C4 -58°; O2-C3-C4-N5 96°; C3-C4-N5-C6 175°; C4-N5-C6-C7 -80°; C16-C17-C18-C19 81°", "delta_e_kcal_per_mol": 0.63}
{"conformer": "3", "shape": "C1-O2-C3-C4 -61°; O2-C3-C4-N5 -53°; C3-C4-N5-C6 169°; C4-N5-C6-C7 -174°; C16-C17-C18-C19 73°", "delta_e_kcal_per_mol": 0.89}
{"conformer": "4", "shape": "C1-O2-C3-C4 67°; O2-C3-C4-N5 -76°; C3-C4-N5-C6 -172°; C4-N5-C6-C7 -81°; C16-C17-C18-C19 154°", "delta_e_kcal_per_mol": 1.44}
{"conformer": "5", "shape": "C1-O2-C3-C4 177°; O2-C3-C4-N5 -60°; C3-C4-N5-C6 177°; C4-N5-C6-C7 -61°; C16-C17-C18-C19 78°", "delta_e_kcal_per_mol": 1.73}

### CO[C@@]1(CN[C@H]2CCCCN2)CCN[C@H]1[Si](C)(C)C

{"conformer": "1", "shape": "C1-O2-C3-C4 -54°; O2-C3-C4-N5 77°; C3-C4-N5-C6 -168°; C4-N5-C6-C7 176°; N14-C15-Si16-C17 -68°; N5 on C6 equatorial", "delta_e_kcal_per_mol": 0.00}
{"conformer": "2", "shape": "C1-O2-C3-C4 -52°; O2-C3-C4-N5 -177°; C3-C4-N5-C6 146°; C4-N5-C6-C7 -73°; N14-C15-Si16-C17 51°; N5 on C6 equatorial", "delta_e_kcal_per_mol": 0.57}
{"conformer": "3", "shape": "C1-O2-C3-C4 -60°; O2-C3-C4-N5 -59°; C3-C4-N5-C6 167°; C4-N5-C6-C7 64°; N14-C15-Si16-C17 -67°", "delta_e_kcal_per_mol": 2.78}
{"conformer": "4", "shape": "C1-O2-C3-C4 44°; O2-C3-C4-N5 60°; C3-C4-N5-C6 -171°; C4-N5-C6-C7 71°; N14-C15-Si16-C17 -58°; N5 on C6 equatorial", "delta_e_kcal_per_mol": 3.19}
{"conformer": "5", "shape": "C1-O2-C3-C4 -179°; O2-C3-C4-N5 -69°; C3-C4-N5-C6 130°; C4-N5-C6-C7 -68°; N14-C15-Si16-C17 108°; N5 on C6 equatorial", "delta_e_kcal_per_mol": 3.90}

### CO[C@@]1(CNc2cccc3scnc23)CCCOCN(P(C)C)C1

{"conformer": "1", "shape": "C1-O2-C3-C4 54°; O2-C3-C4-N5 53°; C3-C4-N5-C6 142°; C4-N5-C6-C7 19°; C19-N20-P21-C22 -107°", "delta_e_kcal_per_mol": 0.00}
{"conformer": "2", "shape": "C1-O2-C3-C4 -172°; O2-C3-C4-N5 64°; C3-C4-N5-C6 99°; C4-N5-C6-C7 33°; C19-N20-P21-C22 -152°", "delta_e_kcal_per_mol": 2.80}
{"conformer": "3", "shape": "C1-O2-C3-C4 55°; O2-C3-C4-N5 -85°; C3-C4-N5-C6 168°; C4-N5-C6-C7 -19°; C19-N20-P21-C22 71°", "delta_e_kcal_per_mol": 4.01}
{"conformer": "4", "shape": "C1-O2-C3-C4 -79°; O2-C3-C4-N5 54°; C3-C4-N5-C6 85°; C4-N5-C6-C7 23°; C19-N20-P21-C22 -125°", "delta_e_kcal_per_mol": 4.05}
{"conformer": "5", "shape": "C1-O2-C3-C4 -62°; O2-C3-C4-N5 83°; C3-C4-N5-C6 89°; C4-N5-C6-C7 25°; C19-N20-P21-C22 60°", "delta_e_kcal_per_mol": 4.32}

### CO[C@@]1(CNc2nc(Br)n[nH]2)CCC[C@@H](C(C)C)C1

{"conformer": "1", "shape": "C1-O2-C3-C4 -75°; O2-C3-C4-N5 -82°; C3-C4-N5-C6 80°; C4-N5-C6-N7 148°; C14-C15-C16-C17 -67°; O2 on C3 equatorial; C4 on C3 axial; C16 on C15 equatorial; hydrogen bond N11-H···O2 1.88 Å", "delta_e_kcal_per_mol": 0.00}
{"conformer": "2", "shape": "C1-O2-C3-C4 -69°; O2-C3-C4-N5 -51°; C3-C4-N5-C6 177°; C4-N5-C6-N7 14°; C14-C15-C16-C17 68°; O2 on C3 equatorial; C4 on C3 axial; C16 on C15 equatorial", "delta_e_kcal_per_mol": 0.74}
{"conformer": "3", "shape": "C1-O2-C3-C4 100°; O2-C3-C4-N5 -60°; C3-C4-N5-C6 98°; C4-N5-C6-N7 151°; C14-C15-C16-C17 -177°; O2 on C3 equatorial; C4 on C3 axial; C16 on C15 equatorial; hydrogen bond N11-H···O2 2.10 Å", "delta_e_kcal_per_mol": 1.01}
{"conformer": "4", "shape": "C1-O2-C3-C4 169°; O2-C3-C4-N5 54°; C3-C4-N5-C6 175°; C4-N5-C6-N7 -16°; C14-C15-C16-C17 -67°; O2 on C3 equatorial; C4 on C3 axial; C16 on C15 equatorial", "delta_e_kcal_per_mol": 1.24}
{"conformer": "5", "shape": "C1-O2-C3-C4 176°; O2-C3-C4-N5 56°; C3-C4-N5-C6 179°; C4-N5-C6-N7 161°; C14-C15-C16-C17 -178°; O2 on C3 equatorial; C4 on C3 axial; C16 on C15 equatorial", "delta_e_kcal_per_mol": 2.08}